Calculated positions (Å) and forces (kcal/mol/Å, ±0.2), one bond to hydrogen stretched or pressed. Atoms in the order of the SMILES, hydrogens last

molecule	bond	relaxed length (Å)	length (Å)	force on H, away from its neighbour (kcal/mol/Å)	energy above the relaxed shape (kcal/mol)
C=C(C)CN(C)C(=O)C[SiH3]	C9–H21	1.093	1.420	-101.6	22.7
C=C[C@@H](OC(F)(F)F)S/C=C\C1CCC1	C2–H18	1.083	1.407	-109.7	24.0
NC(=O)[C@@H]1CCC=C[C@H]1Oc1ccccc1	C7–H24	1.083	1.408	-107.2	23.5
COCCOC(=O)Cc1ccc([N+](=O)[O-])cc1	C10–H27	1.081	1.297	-96.6	12.8
O=C(Cc1ccc([N+](=O)[O-])cc1)C[C@@H](O)[C@@H]1CO1	C16–H29	1.085	0.954	150.5	8.6
O/N=C(/CF)C1CCC1	C6–H13	1.089	1.002	85.5	3.4

C=C(C)CN(C)C(=O)C[SiH3]

atom	x (Å)	y (Å)	z (Å)	Fx (kcal/mol/Å)	Fy (kcal/mol/Å)	Fz (kcal/mol/Å)
C1	1.353	0.886	1.369	0.8	0.8	0.4
C2	0.882	1.565	0.324	-1.1	-0.2	0.4
C3	1.582	2.750	-0.266	0.6	0.2	-0.1
C4	-0.403	1.189	-0.376	0.5	0.0	-0.6
N5	-1.161	0.130	0.249	0.1	0.0	-0.4
C6	-2.061	0.521	1.318	-0.8	0.0	-0.4
C7	-0.969	-1.189	-0.020	5.2	6.5	2.4
O8	-1.585	-2.071	0.571	1.1	-1.5	-2.2
C9	0.036	-1.559	-1.086	73.7	36.3	14.1
Si10	0.271	-3.425	-1.069	5.1	1.2	1.3
H11	0.827	0.033	1.774	-0.1	-0.3	-0.1
H12	2.281	1.175	1.844	-0.5	-0.1	-0.3
H13	0.946	3.636	-0.227	-0.2	0.1	0.0
H14	2.506	2.966	0.264	0.0	0.0	0.0
H15	1.821	2.576	-1.317	-0.1	0.0	-0.1
H16	-0.178	0.924	-1.410	0.0	0.0	0.8
H17	-1.046	2.072	-0.426	-0.3	0.3	0.2
H18	-2.890	1.108	0.918	0.4	-0.3	0.3
H19	-2.448	-0.376	1.787	-0.1	0.1	0.0
H20	-1.528	1.122	2.054	0.2	0.2	0.2
H21	1.274	-0.895	-0.876	-88.6	-47.4	-15.1
H22	-0.325	-1.244	-2.067	5.1	4.1	-0.3
H23	1.322	-3.737	-2.064	-0.4	-0.1	-0.1
H24	0.737	-3.883	0.251	-0.3	-0.1	-0.2
H25	-0.959	-4.125	-1.468	-0.5	0.5	-0.1

C=C[C@@H](OC(F)(F)F)S/C=C\C1CCC1

atom	x (Å)	y (Å)	z (Å)	Fx (kcal/mol/Å)	Fy (kcal/mol/Å)	Fz (kcal/mol/Å)
C1	2.732	-2.229	-1.236	-7.7	-4.2	-4.4
C2	1.630	-2.348	-0.500	-75.9	-38.9	-37.8
C3	1.490	-1.881	0.911	-7.7	-2.7	0.2
O4	2.728	-1.288	1.330	-0.7	0.4	-3.1
C5	3.132	-1.602	2.569	1.0	-0.9	1.7
F6	4.254	-0.950	2.811	-0.4	0.0	-0.3
F7	2.241	-1.280	3.508	0.0	0.1	-0.3
F8	3.371	-2.912	2.704	-0.1	0.0	-0.1
S9	0.095	-0.741	1.115	0.2	0.8	0.4
C10	0.521	0.454	-0.100	-0.8	-0.6	0.5
C11	-0.371	1.258	-0.687	0.2	0.5	-0.6
C12	-1.839	1.244	-0.477	-0.4	-1.2	0.7
C13	-2.527	2.520	0.077	0.1	0.2	0.2
C14	-3.715	2.238	-0.868	0.2	-0.4	0.0
C15	-2.764	1.366	-1.714	-0.4	-0.1	-0.3
H16	2.745	-2.583	-2.255	0.6	0.1	0.0
H17	3.631	-1.785	-0.838	-0.4	0.6	1.6
H18	0.459	-2.917	-1.034	90.8	44.7	42.4
H19	1.244	-2.720	1.565	0.2	0.4	-0.6
H20	1.579	0.546	-0.302	0.7	0.3	-0.1
H21	0.013	2.007	-1.373	-0.1	-0.4	0.4
H22	-2.136	0.379	0.121	0.3	0.8	-0.5
H23	-2.711	2.567	1.148	0.1	0.1	0.0
H24	-1.980	3.412	-0.232	0.0	-0.1	-0.1
H25	-4.473	1.631	-0.375	0.2	0.1	-0.2
H26	-4.194	3.085	-1.351	-0.1	0.1	0.1
H27	-2.278	1.954	-2.494	-0.1	0.2	0.0
H28	-3.148	0.446	-2.150	0.2	0.2	0.1

NC(=O)[C@@H]1CCC=C[C@H]1Oc1ccccc1

atom	x (Å)	y (Å)	z (Å)	Fx (kcal/mol/Å)	Fy (kcal/mol/Å)	Fz (kcal/mol/Å)
N1	-1.019	2.408	-1.382	0.2	0.4	0.0
C2	-1.961	1.819	-0.600	-0.3	-0.5	0.3
O3	-2.817	2.453	-0.011	0.1	-0.1	-0.1
C4	-1.892	0.295	-0.541	-0.4	0.9	-0.2
C5	-3.115	-0.269	0.170	2.9	0.3	1.0
C6	-3.135	-1.789	0.091	-2.1	-7.3	0.6
C7	-1.796	-2.374	0.419	5.0	-89.4	16.0
C8	-0.677	-1.650	0.475	2.0	-10.6	2.6
C9	-0.625	-0.181	0.166	-1.4	1.9	-1.3
O10	0.475	0.078	-0.720	-0.5	-0.5	0.8
C11	1.734	0.158	-0.195	0.9	0.2	-0.5
C12	2.743	0.444	-1.117	-0.4	0.0	0.7
C13	4.055	0.568	-0.693	0.1	-0.2	0.9
C14	4.381	0.404	0.652	-0.4	0.0	-0.2
C15	3.375	0.113	1.561	1.0	0.2	-0.7
C16	2.049	-0.014	1.150	-0.9	-0.1	-0.2
H17	-0.952	3.409	-1.334	0.0	0.0	0.1
H18	-0.206	1.877	-1.639	0.0	0.0	-0.1
H19	-1.848	-0.089	-1.565	0.0	-0.2	-0.2
H20	-4.015	0.161	-0.261	-0.5	-0.5	-0.3
H21	-3.091	0.049	1.214	-0.1	0.1	0.0
H22	-3.888	-2.191	0.770	0.2	0.3	-0.3
H23	-3.429	-2.114	-0.913	0.4	-0.2	0.4
H24	-1.725	-3.758	0.667	-5.1	105.4	-18.9
H25	0.267	-2.122	0.717	-0.5	0.8	-0.3
H26	-0.487	0.414	1.076	0.1	-0.6	0.0
H27	2.477	0.561	-2.158	-0.1	0.0	-0.4
H28	4.828	0.793	-1.415	0.2	0.0	-0.2
H29	5.405	0.500	0.983	-0.1	0.0	-0.1
H30	3.613	-0.023	2.606	0.0	0.0	0.3
H31	1.291	-0.251	1.879	-0.1	0.0	0.1

COCCOC(=O)Cc1ccc([N+](=O)[O-])cc1

atom	x (Å)	y (Å)	z (Å)	Fx (kcal/mol/Å)	Fy (kcal/mol/Å)	Fz (kcal/mol/Å)
C1	1.772	-0.906	-2.212	-0.6	-0.1	0.3
O2	0.441	-0.534	-2.493	0.4	-0.2	-0.1
C3	0.314	0.861	-2.628	-0.6	0.3	0.7
C4	-1.149	1.197	-2.761	-0.1	0.2	-0.4
O5	-1.858	0.837	-1.564	0.5	0.3	0.1
C6	-1.727	1.688	-0.533	0.2	0.5	-0.4
O7	-1.211	2.773	-0.606	-0.4	-0.7	0.0
C8	-2.244	1.058	0.739	-0.1	-0.5	-1.1
C9	-1.135	0.234	1.350	-3.2	5.5	2.0
C10	-0.530	0.638	2.539	-27.3	71.3	39.8
C11	0.514	-0.093	3.091	-1.0	5.0	4.1
C12	0.945	-1.228	2.426	-0.4	-0.7	-1.6
N13	2.057	-2.003	2.992	-0.2	-0.1	0.1
O14	2.528	-1.626	4.054	0.1	0.3	0.4
O15	2.445	-2.977	2.364	-0.1	0.1	-0.1
C16	0.369	-1.656	1.240	0.5	-0.8	-0.4
C17	-0.676	-0.918	0.705	1.0	-0.3	1.3
H18	2.112	-0.463	-1.271	0.1	0.0	0.0
H19	2.447	-0.593	-3.013	0.3	0.1	-0.3
H20	1.797	-1.988	-2.128	0.0	-0.2	-0.1
H21	0.845	1.215	-3.519	0.1	0.2	-0.4
H22	0.736	1.374	-1.756	0.1	-0.1	-0.2
H23	-1.278	2.259	-2.962	0.0	-0.2	0.2
H24	-1.605	0.602	-3.546	-0.1	0.0	-0.1
H25	-3.100	0.428	0.506	-0.1	-0.1	0.0
H26	-2.545	1.852	1.415	0.3	0.0	0.6
H27	-0.944	1.713	3.136	30.9	-80.0	-44.5
H28	0.992	0.205	4.011	0.0	-0.5	-0.4
H29	0.740	-2.545	0.754	-0.2	0.4	0.3
H30	-1.120	-1.223	-0.231	-0.3	0.3	-0.1

O=C(Cc1ccc([N+](=O)[O-])cc1)C[C@@H](O)[C@@H]1CO1

atom	x (Å)	y (Å)	z (Å)	Fx (kcal/mol/Å)	Fy (kcal/mol/Å)	Fz (kcal/mol/Å)
O1	2.897	1.852	-0.403	0.6	0.3	-0.1
C2	1.786	1.394	-0.253	-0.3	-0.4	0.5
C3	0.733	1.517	-1.343	0.4	0.0	-0.9
C4	0.099	0.198	-1.695	0.0	0.5	0.6
C5	-1.161	-0.142	-1.202	-0.4	0.2	0.2
C6	-1.734	-1.370	-1.502	0.4	0.3	0.0
C7	-1.025	-2.252	-2.302	-0.1	-0.5	-0.2
N8	-1.623	-3.553	-2.626	-0.7	0.4	0.5
O9	-0.998	-4.296	-3.366	0.7	-0.5	-0.4
O10	-2.711	-3.813	-2.133	0.0	0.0	0.0
C11	0.229	-1.948	-2.809	0.4	1.1	0.4
C12	0.786	-0.715	-2.497	-1.0	-0.9	-0.2
C13	1.397	0.725	1.051	0.0	0.1	-0.9
C14	0.693	1.699	1.985	-2.2	-0.5	-0.1
O15	-0.553	2.056	1.419	0.3	0.2	-1.1
C16	0.492	1.072	3.344	-119.9	18.4	-81.0
C17	-0.672	0.238	3.625	-1.0	2.0	-1.6
O18	-0.613	1.604	4.078	-1.9	-0.2	1.0
H19	1.221	1.962	-2.209	-0.2	-0.3	0.4
H20	-0.029	2.201	-0.971	-0.3	0.1	0.1
H21	-1.689	0.561	-0.572	0.3	-0.3	-0.3
H22	-2.709	-1.649	-1.134	-0.2	-0.1	0.0
H23	0.743	-2.663	-3.430	0.1	-0.3	-0.2
H24	1.762	-0.458	-2.883	0.7	0.2	-0.2
H25	0.734	-0.123	0.875	0.1	0.0	0.1
H26	2.316	0.379	1.522	0.0	-0.1	0.0
H27	1.316	2.593	2.111	0.1	0.0	-0.1
H28	-1.069	2.445	2.134	-0.3	0.2	0.6
H29	1.284	0.944	3.860	124.5	-19.9	82.1
H30	-1.390	0.058	2.837	0.1	0.1	0.2
H31	-0.620	-0.497	4.415	0.1	-0.3	0.4

O/N=C(/CF)C1CCC1

atom	x (Å)	y (Å)	z (Å)	Fx (kcal/mol/Å)	Fy (kcal/mol/Å)	Fz (kcal/mol/Å)
O1	-1.762	2.124	-0.444	0.2	0.6	-0.4
N2	-1.973	1.198	0.584	0.5	-0.8	0.5
C3	-0.970	0.412	0.715	-1.6	-1.5	1.4
C4	-1.129	-0.600	1.803	-0.4	-0.3	-0.6
F5	-1.128	-1.880	1.252	0.1	0.4	0.1
C6	0.258	0.453	-0.127	-20.2	-77.3	12.9
C7	1.509	-0.370	0.260	-1.2	-1.7	-0.4
C8	1.741	-0.621	-1.246	0.8	-0.2	0.1
C9	0.251	-0.301	-1.485	-1.2	-1.7	0.0
H10	-2.568	2.646	-0.415	0.4	-0.4	-0.1
H11	-2.073	-0.449	2.319	-0.1	0.0	0.0
H12	-0.299	-0.555	2.508	0.2	0.0	0.2
H13	0.508	1.410	-0.290	21.5	81.5	-14.2
H14	1.235	-1.296	0.764	0.3	0.2	-0.1
H15	2.287	0.136	0.824	0.6	0.6	0.5
H16	2.383	0.144	-1.679	-0.1	-0.1	0.0
H17	2.103	-1.602	-1.544	-0.1	0.2	0.0
H18	-0.363	-1.198	-1.419	0.4	0.4	-0.3
H19	-0.029	0.272	-2.365	0.0	0.1	0.2